## Isomers, computed (gas phase, 298.15 K)

### C11H13NO3 (±0.2 kcal/mol)

isomer: ΔH relative to the lowest isomer listed (kcal/mol)
O=C(CCO)O/N=C\Cc1ccccc1: 0.7
O=C(CCO)O/N=C/Cc1ccccc1: 0.0

### C11H11NO3S (±0.3 kcal/mol)

COc1ccc([C@H]2C(=O)NC(=O)[C@H]2S)cc1: 0.4
COc1ccc([C@H]2C(=O)NC(=O)[C@@H]2S)cc1: 0.0

### C9H14N2O (±0.2 kcal/mol)

CC(=O)N[C@@H]1CC[C@@H](C#N)CC1: 0.6
CC(=O)N[C@@H]1CC[C@H](C#N)CC1: 0.0

### C10H14O (±0.2 kcal/mol)

C#C[C@H]1CC[C@H](CC(C)=O)C1: 0.5
C#C[C@H]1CC[C@@H](CC(C)=O)C1: 0.0

### C6H10O3S (±0.2 kcal/mol)

CS/C=C(/O)COC(C)=O: 1.0
CS/C=C(\O)COC(C)=O: 0.0

### C6H6F3NO (±0.5 kcal/mol)

CC#CC[C@H](N=O)C(F)(F)F: 70.4
C#CC[C@H](CC(F)(F)F)N=O: 69.9
C#CC/C(=N\C)OC(F)(F)F: 33.7
C=C/N=C/C=C/OC(F)(F)F: 18.2
C#CCNC(=O)CC(F)(F)F: 12.1
C#CCC(=O)NCC(F)(F)F: 8.5
C=CC[C@H](C#N)OC(F)(F)F: 6.4
C=C[C@H](C#N)COC(F)(F)F: 3.4
CC(=O)/C=C/C=N/C(F)(F)F: 1.2
NC(=O)CC#CCC(F)(F)F: 1.0
N#CC/C=C/[C@H](O)C(F)(F)F: 0.6
N#CC[C@H](O)/C=C/C(F)(F)F: 0.0

### C4H6ClNO (±0.17 kcal/mol)

CO/C=C\C=N/Cl: 5.9
CO/C=C\C=N\Cl: 2.4
CO/C=C/C=N/Cl: 0.2
CO/C=C/C=N\Cl: 0.0

### C10H11ClN2 (±0.2 kcal/mol)

C=C[C@H](N/C=C/Cl)c1ccncc1: 2.4
C=C[C@H](N/C=C\Cl)c1ccncc1: 0.0